# Bond dissociation enthalpies of CC(=O)C1COC(N)C1 (computed, gas phase, 298.15 K, from a machine-learned potential, ±0.5 kcal/mol)

{"bond": "N-H", "radicals_formed": "CC(=O)C1COC([NH])C1 + [H]", "bond_dissociation_enthalpy_kcal_per_mol": 103.8}
{"bond": "C-H", "radicals_formed": "CC(=O)C1[CH]C(N)OC1 + [H]", "bond_dissociation_enthalpy_kcal_per_mol": 99.9}
{"bond": "C-H", "radicals_formed": "[CH2]C(=O)C1COC(N)C1 + [H]", "bond_dissociation_enthalpy_kcal_per_mol": 96.1}
{"bond": "C-H", "radicals_formed": "CC(=O)C1CO[C](N)C1 + [H]", "bond_dissociation_enthalpy_kcal_per_mol": 95.1}
{"bond": "C-H", "radicals_formed": "CC(=O)C1[CH]OC(N)C1 + [H]", "bond_dissociation_enthalpy_kcal_per_mol": 92.8}
{"bond": "C-N", "radicals_formed": "CC(=O)C1C[CH]OC1 + [NH2]", "bond_dissociation_enthalpy_kcal_per_mol": 89.1}
{"bond": "C-H", "radicals_formed": "CC(=O)[C]1COC(N)C1 + [H]", "bond_dissociation_enthalpy_kcal_per_mol": 89.0}
{"bond": "C-C", "radicals_formed": "[CH3] + NC1CC([C]=O)CO1", "bond_dissociation_enthalpy_kcal_per_mol": 85.8}
{"bond": "C-C", "radicals_formed": "C[C]=O + NC1C[CH]CO1", "bond_dissociation_enthalpy_kcal_per_mol": 81.9}